# Conformers (calculated, isolated molecules, atoms numbered as in the SMILES, hydrogens last, ±0.1 kcal/mol)

## CC(C)C=C=CCN

conformer: shape | energy above the lowest (kcal/mol)
1: C1-C2-C4-C5 2°; C5-C6-C7-N8 0°; C6-C7-N8-H20 57° | 0.00
2: C1-C2-C4-C5 -3°; C5-C6-C7-N8 -1°; C6-C7-N8-H20 58° | 0.07
3: C1-C2-C4-C5 117°; C5-C6-C7-N8 0°; C6-C7-N8-H20 57° | 0.27
4: C1-C2-C4-C5 121°; C5-C6-C7-N8 124°; C6-C7-N8-H20 -66° | 0.91
5: C1-C2-C4-C5 -117°; C5-C6-C7-N8 -123°; C6-C7-N8-H20 -176° | 0.93

## CC(C)C=C=CO

1: C1-C2-C4-C5 -1°; C5-C6-O7-H17 -1° | 0.00
2: C1-C2-C4-C5 -3°; C5-C6-O7-H17 0° | 0.02
3: C1-C2-C4-C5 -119°; C5-C6-O7-H17 0° | 0.33
4: C1-C2-C4-C5 118°; C5-C6-O7-H17 -177° | 2.47

## CC(C)C=C=COc1ccccc1

1: C1-C2-C4-C5 -8°; C5-C6-O7-C8 3°; C6-O7-C8-C9 104° | 0.00
2: C1-C2-C4-C5 125°; C5-C6-O7-C8 -4°; C6-O7-C8-C9 -92° | 0.40
3: C1-C2-C4-C5 -117°; C5-C6-O7-C8 -8°; C6-O7-C8-C9 -81° | 0.41
4: C1-C2-C4-C5 122°; C5-C6-O7-C8 142°; C6-O7-C8-C9 -22° | 0.66
5: C1-C2-C4-C5 117°; C5-C6-O7-C8 -143°; C6-O7-C8-C9 -157° | 1.01

## CC(C)C=C=CP(C)C

1: C1-C2-C4-C5 -122°; C5-C6-P7-C8 -12° | 0.00
2: C1-C2-C4-C5 -121°; C5-C6-P7-C8 11° | 0.16
3: C1-C2-C4-C5 122°; C5-C6-P7-C8 11° | 0.20
4: C1-C2-C4-C5 -118°; C5-C6-P7-C8 -115° | 0.33
5: C1-C2-C4-C5 -120°; C5-C6-P7-C8 -174° | 1.83

## CC(C)C=C=CS

1: C1-C2-C4-C5 3°; C5-C6-S7-H17 -2° | 0.00
2: C1-C2-C4-C5 -122°; C5-C6-S7-H17 -1° | 0.36
3: C1-C2-C4-C5 -121°; C5-C6-S7-H17 0° | 0.36
4: C1-C2-C4-C5 122°; C5-C6-S7-H17 -174° | 0.54
5: C1-C2-C4-C5 118°; C5-C6-S7-H17 143° | 0.70

## CC(C)C=C=C[N+](=O)[O-]

1: C1-C2-C4-C5 -4°; C5-C6-N7-O8 -179° | 0.00
2: C1-C2-C4-C5 -122°; C5-C6-N7-O8 1° | 0.11
3: C1-C2-C4-C5 124°; C5-C6-N7-O8 -1° | 0.40